Bond lengths and angles (calculated, isolated molecules, atoms numbered as in the SMILES, hydrogens last)

CS(=O)(=O)[C@]12CC[C@@H](C#N)C[C@]1(N)CC2:

bond: length (Å)
C1-S2: 1.772
S2=O3: 1.436
S2=O4: 1.439
S2-C5: 1.818
C5-C6: 1.518
C6-C7: 1.551
C7-C8: 1.574
C8-C9: 1.468
C9#N10: 1.158
C8-C11: 1.565
C11-C12: 1.511
C12-N13: 1.469
C12-C14: 1.544
C14-C15: 1.556
C12-C5: 1.558
C15-C5: 1.559

angle: value (degrees)
C1-S2-O3: 107.1
C1-S2-O4: 107.0
C1-S2-C5: 102.2
O3-S2-O4: 118.1
O3-S2-C5: 110.3
O4-S2-C5: 110.7
S2-C5-C6: 109.7
S2-C5-C12: 114.6
S2-C5-C15: 106.1
C6-C5-C12: 108.8
C6-C5-C15: 129.2
C12-C5-C15: 86.8
C5-C6-C7: 109.8
C6-C7-C8: 118.8

CS(=O)(=O)[C@]12CC[C@H](C#N)C[C@]13CC[C@H]3CSC2:

bond: length (Å)
C1-S2: 1.773
S2=O3: 1.436
S2=O4: 1.438
S2-C5: 1.816
C5-C6: 1.538
C6-C7: 1.522
C7-C8: 1.538
C8-C9: 1.466
C9#N10: 1.157
C8-C11: 1.542
C11-C12: 1.535
C12-C13: 1.565
C13-C14: 1.553
C14-C15: 1.544
C15-C16: 1.509
C16-S17: 1.839
S17-C18: 1.817
C12-C5: 1.559
C18-C5: 1.551
C15-C12: 1.541

angle: value (degrees)
C1-S2-O3: 107.3
C1-S2-O4: 106.3
C1-S2-C5: 105.8
O3-S2-O4: 119.4
O3-S2-C5: 109.0
O4-S2-C5: 108.2
S2-C5-C6: 109.3
S2-C5-C12: 109.1
S2-C5-C18: 106.1
C6-C5-C12: 111.9
C6-C5-C18: 111.3
C12-C5-C18: 108.9
C5-C6-C7: 112.0
C6-C7-C8: 109.4

CS(=O)(=O)[C@]12CC[C@H]1CCCCS2:

bond: length (Å)
C1-S2: 1.767
S2=O3: 1.437
S2=O4: 1.438
S2-C5: 1.798
C5-C6: 1.552
C6-C7: 1.543
C7-C8: 1.547
C8-C9: 1.517
C9-C10: 1.531
C10-C11: 1.525
C11-C12: 1.520
C12-S13: 1.814
C8-C5: 1.568
S13-C5: 1.793

angle: value (degrees)
C1-S2-O3: 108.3
C1-S2-O4: 107.7
C1-S2-C5: 105.3
O3-S2-O4: 118.8
O3-S2-C5: 108.5
O4-S2-C5: 107.4
S2-C5-C6: 111.1
S2-C5-C8: 107.8
S2-C5-S13: 112.3
C6-C5-C8: 89.5
C6-C5-S13: 113.0
C8-C5-S13: 121.0
C5-C6-C7: 89.5
C6-C7-C8: 90.6

CS(=O)(=O)[C@]12CCC[C@]1(CN)[C@H](C(F)F)NC[C@@H]2O:

bond: length (Å)
C1-S2: 1.776
S2=O3: 1.444
S2=O4: 1.437
S2-C5: 1.881
C5-C6: 1.533
C6-C7: 1.548
C7-C8: 1.548
C8-C9: 1.536
C9-C10: 1.568
C10-N11: 1.452
C9-C12: 1.550
C12-C13: 1.513
C13-F14: 1.365
C13-F15: 1.363
C12-N16: 1.449
N16-C17: 1.458
C17-C18: 1.548
C18-O19: 1.410
C9-C5: 1.565
C18-C5: 1.534

angle: value (degrees)
C1-S2-O3: 103.8
C1-S2-O4: 105.1
C1-S2-C5: 106.4
O3-S2-O4: 119.3
O3-S2-C5: 109.5
O4-S2-C5: 111.7
S2-C5-C6: 109.3
S2-C5-C9: 113.3
S2-C5-C18: 107.2
C6-C5-C9: 101.6
C6-C5-C18: 116.2
C9-C5-C18: 109.4
C5-C6-C7: 105.2
C6-C7-C8: 106.6

CS(=O)(=O)[C@]12CCC[C@]1(CN)[C@@H](C(F)F)NC[C@H]2O:

bond: length (Å)
C1-S2: 1.778
S2=O3: 1.439
S2=O4: 1.436
S2-C5: 1.865
C5-C6: 1.535
C6-C7: 1.551
C7-C8: 1.549
C8-C9: 1.539
C9-C10: 1.561
C10-N11: 1.464
C9-C12: 1.533
C12-C13: 1.513
C13-F14: 1.364
C13-F15: 1.356
C12-N16: 1.470
N16-C17: 1.472
C17-C18: 1.538
C18-O19: 1.401
C9-C5: 1.568
C18-C5: 1.547

angle: value (degrees)
C1-S2-O3: 106.6
C1-S2-O4: 105.5
C1-S2-C5: 104.5
O3-S2-O4: 118.4
O3-S2-C5: 111.3
O4-S2-C5: 109.4
S2-C5-C6: 104.1
S2-C5-C9: 112.6
S2-C5-C18: 106.7
C6-C5-C9: 101.9
C6-C5-C18: 119.2
C9-C5-C18: 112.2
C5-C6-C7: 104.8
C6-C7-C8: 106.7

CS(=O)(=O)[C@]12CCC[C@]1(N)C[C@H](N(O)COc1cnn[nH]1)C2:

bond: length (Å)
C1-S2: 1.772
S2=O3: 1.444
S2=O4: 1.435
S2-C5: 1.831
C5-C6: 1.534
C6-C7: 1.563
C7-C8: 1.557
C8-C9: 1.517
C9-N10: 1.466
C9-C11: 1.518
C11-C12: 1.547
C12-N13: 1.466
N13-O14: 1.433
N13-C15: 1.444
C15-O16: 1.419
O16-C17: 1.350
C17:C18: 1.371
C18:N19: 1.360
N19:N20: 1.304
N20:N21: 1.346
C12-C22: 1.568
C9-C5: 1.568
N21:C17: 1.351
C22-C5: 1.536

angle: value (degrees)
C1-S2-O3: 106.5
C1-S2-O4: 107.0
C1-S2-C5: 104.2
O3-S2-O4: 118.2
O3-S2-C5: 109.8
O4-S2-C5: 110.1
S2-C5-C6: 105.7
S2-C5-C9: 115.1
S2-C5-C22: 107.2
C6-C5-C9: 101.0
C6-C5-C22: 126.8
C9-C5-C22: 101.4
C5-C6-C7: 103.9
C6-C7-C8: 107.4